**Electron affinities of radicals, calculated (gas phase, 298.15 K, machine-learned potential, ±0.5 kcal/mol)**

radical,anion,electron affinity (kcal/mol)
CO[CH]C(=O)NCO,CO[CH-]C(=O)NCO,33.8
COCC(=O)NC[O],COCC(=O)NC[O-],57.6
COCC(=O)[N]CO,COCC(=O)[N-]CO,73.5